Geometry, computed (gas phase, Å, at the energy minimum)

C[C@H]1CC[C@H]2[C@H](CN[C@@H]2[N+](=O)[O-])C[C@H]1F, C10H17FN2O2:

Rotational constants (GHz): 1.278, 0.359, 0.311

32
C[C@H]1CC[C@H]2[C@H](CN[C@@H]2[N+](=O)[O-])C[C@H]1F
C 3.6121 -0.0887 -1.0296
C 2.1926 0.3606 -0.7008
C 1.1701 -0.4339 -1.5097
C -0.2478 0.1313 -1.4486
C -1.0905 -0.4265 -0.3094
C -0.4959 -0.3395 1.1203
C -1.7282 -0.0147 1.9654
N -2.4679 0.8906 1.0843
C -2.4412 0.3091 -0.2016
N -3.5836 -0.7157 -0.4242
O -4.3962 -0.8843 0.4696
O -3.5984 -1.2721 -1.5096
C 0.5972 0.7100 1.3214
C 1.9717 0.3199 0.8016
F 2.2534 -0.9741 1.2644
H 3.7470 -1.1403 -0.7814
H 4.3497 0.4862 -0.4694
H 3.8159 0.0404 -2.0917
H 2.0901 1.4155 -0.9810
H 1.5069 -0.4368 -2.5478
H 1.1763 -1.4779 -1.1836
H -0.7754 -0.0922 -2.3774
H -0.2026 1.2222 -1.3749
H -1.2920 -1.4742 -0.5361
H -0.0877 -1.3059 1.4097
H -2.2960 -0.9241 2.1894
H -1.4823 0.4823 2.9017
H -3.4017 1.1078 1.4016
H -2.6218 1.0183 -1.0073
H 0.3066 1.6701 0.8901
H 0.7011 0.8700 2.3962
H 2.7186 0.9668 1.2683

C[C@H]1CC[C@H]2[C@@H](CN[C@@H]2[N+](=O)[O-])C[C@H]1F, C10H17FN2O2:

Rotational constants (GHz): 1.116, 0.386, 0.358

32
C[C@H]1CC[C@H]2[C@@H](CN[C@@H]2[N+](=O)[O-])C[C@H]1F
C 3.2728 -0.7149 -1.4870
C 2.0354 -0.4105 -0.6456
C 1.4400 0.9283 -1.1021
C 0.3690 1.5701 -0.2255
C -0.8060 0.6567 0.0886
C -0.4301 -0.4845 1.0498
C -1.6864 -0.6591 1.8920
N -2.1001 0.7313 2.0723
C -1.9492 1.3840 0.8254
N -3.2153 1.3000 -0.0575
O -3.1634 1.8979 -1.1188
O -4.1722 0.6645 0.3531
C 0.0575 -1.7588 0.3829
C 1.0534 -1.5803 -0.7532
F 0.3366 -1.4470 -1.9523
H 3.7564 -1.6354 -1.1608
H 4.0005 0.0927 -1.4196
H 2.9941 -0.8315 -2.5348
H 2.3363 -0.3365 0.4051
H 2.2666 1.6359 -1.1921
H 1.0421 0.7905 -2.1084
H 0.0031 2.4620 -0.7382
H 0.8067 1.9025 0.7212
H -1.1978 0.2462 -0.8442
H 0.3506 -0.1029 1.7131
H -2.4317 -1.2537 1.3500
H -1.4965 -1.1279 2.8558
H -3.0200 0.8451 2.4722
H -1.8057 2.4594 0.9110
H -0.7858 -2.3190 -0.0269
H 0.5203 -2.3978 1.1386
H 1.6188 -2.5075 -0.8643

O=C(CS)NCc1ccc(Cl)cc1, C9H10ClNOS:

Rotational constants (GHz): 1.193, 0.248, 0.239

23
O=C(CS)NCc1ccc(Cl)cc1
O -0.1037 -2.7747 -0.1557
C 0.7427 -2.1718 0.4848
C 2.1746 -2.6877 0.4991
S 3.4780 -1.5481 1.0282
N 0.4830 -1.0818 1.2353
C -0.8386 -0.4811 1.2728
C -1.0083 0.6099 0.2467
C -1.0602 0.2907 -1.1122
C -1.1757 1.2893 -2.0690
C -1.2444 2.6166 -1.6606
Cl -1.3829 3.8662 -2.8521
C -1.2057 2.9573 -0.3176
C -1.0860 1.9449 0.6302
H 2.2141 -3.5214 1.1998
H 2.3895 -3.0843 -0.4883
H 3.4526 -0.7681 -0.0584
H 1.2704 -0.5892 1.6249
H -1.0061 -0.0826 2.2723
H -1.5517 -1.2841 1.0965
H -1.0064 -0.7470 -1.4144
H -1.2162 1.0490 -3.1210
H -1.2651 3.9941 -0.0222
H -1.0538 2.2041 1.6807